## Bonds broken and formed (calculated, isolated molecules, 298.15 K, bond dissociation enthalpies in kcal/mol, ±0.5 kcal/mol)

COOCCC(C)(C)C + S → CS + CC(C)(C)CCOO; broken C-O in COOCCC(C)(C)C 66.1, S-H in S 90.9; formed C-S in CS 74.4, O-H in CC(C)(C)CCOO 84.8; ΔH 157.0 - 159.2 = -2.2 kcal/mol

COP(=O)(CCN)OC + F → NF + CCP(=O)(OC)OC; broken N-C in COP(=O)(CCN)OC 86.5, F-H in F 136.3; formed N-F in NF 69.7, C-H in CCP(=O)(OC)OC 101.0; ΔH 222.8 - 170.7 = 52.1 kcal/mol

CP(C)CCCCl + Cl → CP(C)CCl + CCCl; broken C-C in CP(C)CCCCl 83.9, Cl-H in Cl 103.0; formed C-Cl in CP(C)CCl 79.6, C-H in CCCl 101.5; ΔH 186.9 - 181.1 = 5.8 kcal/mol